A relaxed molecule, calculated positions (Å). Atoms in the order of the SMILES, hydrogens last

# C[Si](C)(C)CC(=O)OC(=O)CS(C)(=O)=O

31
C[Si](C)(C)CC(=O)OC(=O)CS(C)(=O)=O
C 1.629 1.893 -1.888
Si 1.058 0.121 -1.918
C 1.974 -0.877 -3.196
C -0.781 0.020 -2.187
C 1.497 -0.600 -0.203
C 0.833 -1.898 0.009
O 1.192 -2.986 -0.300
O -0.508 -1.750 0.514
C -0.622 -1.334 1.779
O 0.284 -1.281 2.570
C -2.027 -0.887 2.084
S -2.069 0.903 2.122
C -1.282 1.309 3.645
O -3.443 1.295 2.190
O -1.236 1.364 1.046
H 1.443 2.378 -2.848
H 1.091 2.452 -1.122
H 2.696 1.966 -1.678
H 1.723 -0.540 -4.202
H 1.717 -1.934 -3.121
H 3.053 -0.786 -3.072
H -1.041 0.462 -3.150
H -1.314 0.560 -1.406
H -1.128 -1.013 -2.189
H 2.575 -0.744 -0.164
H 1.188 0.124 0.550
H -2.359 -1.256 3.051
H -2.728 -1.168 1.301
H -1.909 0.969 4.464
H -1.202 2.395 3.651
H -0.302 0.843 3.670